Bond strengths of COC(=N)CC(C)C (computed, isolated molecules, 298.15 K, from a machine-learned potential, ±1.9 kJ/mol)

bond,radicals formed,bond dissociation enthalpy (kJ/mol)
C-O,methyl radical ([CH3]) + CC(C)CC(=N)[O],328.8
C-O,methoxy radical (C[O]) + CC(C)C[C]=N,411.0
C-C,CO[C]=N + [CH2]C(C)C,397.1
C-C,[CH2]C(=N)OC + isopropyl radical (C[CH]C),344.3
C-C,C[CH]CC(=N)OC + methyl radical ([CH3]),373.4
C-H,[CH2]OC(=N)CC(C)C + hydrogen atom ([H]),414.4
N-H,COC(=[N])CC(C)C + hydrogen atom ([H]),410.1
C-H,COC(=N)[CH]C(C)C + hydrogen atom ([H]),390.4
C-H,COC(=N)C[C](C)C + hydrogen atom ([H]),406.7
C-H,[CH2]C(C)CC(=N)OC + hydrogen atom ([H]),426.2